Heats of reaction, computed (gas phase, 298.15 K, ±3 kJ/mol)

{"reaction": "O=c1ccn(O)cc1 + nitric acid (O[N+](=O)[O-]) → O=c1ccn(O)c([N+](=O)[O-])c1 + water (O)", "type": "nitration of the aromatic ring with nitric acid", "delta_h_kj_per_mol": -96, "delta_g_kj_per_mol": -88}
{"reaction": "O=c1ccn(O)cc1 + chlorine (ClCl) → O=c1ccn(O)c(Cl)c1 + hydrogen chloride (Cl)", "type": "chlorination of the aromatic ring", "delta_h_kj_per_mol": -107, "delta_g_kj_per_mol": -105}